**Bond lengths and angles, computed (gas phase, atoms numbered as in the SMILES, hydrogens last)**

Nc1ccc(C[C@H](O)[C@@H](O)[N+](=O)[O-])cc1

bond: length (Å)
- N1-C2: 1.395
- C2:C3: 1.396
- C3:C4: 1.389
- C4:C5: 1.394
- C5-C6: 1.503
- C6-C7: 1.523
- C7-O8: 1.417
- C7-C9: 1.533
- C9-O10: 1.368
- C9-N11: 1.528
- N11=O12: 1.225
- N11-O13: 1.217
- C5:C14: 1.395
- C14:C15: 1.387
- C15:C2: 1.397

angle: value (degrees)
- N1-C2-C3: 120.7
- N1-C2-C15: 120.6
- C3-C2-C15: 118.6
- C2-C3-C4: 120.4
- C3-C4-C5: 121.3
- C4-C5-C6: 121.3
- C4-C5-C14: 117.8
- C6-C5-C14: 120.8
- C5-C6-C7: 112.5
- C6-C7-O8: 107.1
- C6-C7-C9: 110.9
- O8-C7-C9: 109.1
- C7-C9-O10: 112.5
- C7-C9-N11: 105.8

O=C(O)[C@H](O)[C@@H](O)CB(O)O

bond: length (Å)
- O1=C2: 1.205
- C2-O3: 1.327
- C2-C4: 1.521
- C4-O5: 1.419
- C4-C6: 1.534
- C6-O7: 1.423
- C6-C8: 1.523
- C8-B9: 1.583
- B9-O10: 1.359
- B9-O11: 1.362

angle: value (degrees)
- O1-C2-O3: 122.3
- O1-C2-C4: 121.6
- O3-C2-C4: 116.1
- C2-C4-O5: 107.7
- C2-C4-C6: 110.3
- O5-C4-C6: 112.1
- C4-C6-O7: 108.9
- C4-C6-C8: 113.4
- O7-C6-C8: 112.4
- C6-C8-B9: 113.3
- C8-B9-O10: 122.5
- C8-B9-O11: 118.4
- O10-B9-O11: 119.1